## Enthalpies of homolysis of CCC1CCC(OC(C)=O)C(OC)C1 (calculated, isolated molecules, 298.15 K, from a machine-learned potential, ±0.6 kcal/mol)

{"bond": "C-H", "radicals_formed": "[CH2]CC1CCC(OC(C)=O)C(OC)C1 + [H]", "enthalpy_of_homolysis_kcal_per_mol": 101.8}
{"bond": "C-H", "radicals_formed": "CCC1C[CH]C(OC(C)=O)C(OC)C1 + [H]", "enthalpy_of_homolysis_kcal_per_mol": 100.8}
{"bond": "C-H", "radicals_formed": "CCC1CC[C](OC(C)=O)C(OC)C1 + [H]", "enthalpy_of_homolysis_kcal_per_mol": 100.1}
{"bond": "C-H", "radicals_formed": "CCC1[CH]C(OC)C(OC(C)=O)CC1 + [H]", "enthalpy_of_homolysis_kcal_per_mol": 100.1}
{"bond": "C-H", "radicals_formed": "CCC1[CH]CC(OC(C)=O)C(OC)C1 + [H]", "enthalpy_of_homolysis_kcal_per_mol": 100.0}
{"bond": "C-H", "radicals_formed": "C[CH]C1CCC(OC(C)=O)C(OC)C1 + [H]", "enthalpy_of_homolysis_kcal_per_mol": 99.7}
{"bond": "C-H", "radicals_formed": "[CH2]C(=O)OC1CCC(CC)CC1OC + [H]", "enthalpy_of_homolysis_kcal_per_mol": 99.5}
{"bond": "C-O", "radicals_formed": "CCC1CCC([O])C(OC)C1 + C[C]=O", "enthalpy_of_homolysis_kcal_per_mol": 98.9}
{"bond": "C-H", "radicals_formed": "CC[C]1CCC(OC(C)=O)C(OC)C1 + [H]", "enthalpy_of_homolysis_kcal_per_mol": 97.5}
{"bond": "C-H", "radicals_formed": "CCC1CCC(OC(C)=O)[C](OC)C1 + [H]", "enthalpy_of_homolysis_kcal_per_mol": 97.3}
{"bond": "C-H", "radicals_formed": "[CH2]OC1CC(CC)CCC1OC(C)=O + [H]", "enthalpy_of_homolysis_kcal_per_mol": 96.2}
{"bond": "C-C", "radicals_formed": "CCC1CCC(O[C]=O)C(OC)C1 + [CH3]", "enthalpy_of_homolysis_kcal_per_mol": 94.1}
{"bond": "C-O", "radicals_formed": "CCC1CC[CH]C(OC)C1 + CC([O])=O", "enthalpy_of_homolysis_kcal_per_mol": 91.0}
{"bond": "C-C", "radicals_formed": "[CH3] + [CH2]C1CCC(OC(C)=O)C(OC)C1", "enthalpy_of_homolysis_kcal_per_mol": 89.9}
{"bond": "C-C", "radicals_formed": "[CH2]C + COC1C[CH]CCC1OC(C)=O", "enthalpy_of_homolysis_kcal_per_mol": 87.7}
{"bond": "C-O", "radicals_formed": "CCC1C[CH]C(OC(C)=O)CC1 + C[O]", "enthalpy_of_homolysis_kcal_per_mol": 87.4}
{"bond": "C-O", "radicals_formed": "CCC1CCC(OC(C)=O)C([O])C1 + [CH3]", "enthalpy_of_homolysis_kcal_per_mol": 84.3}